# Conformers, calculated (gas phase, atoms numbered as in the SMILES, hydrogens last, from a machine-learned potential, ±0.4 kJ/mol)

## CCO[C@@H]1c2cnc(Cl)cc2S[C@H]1Oc1cc(O)ccc1C#N

| conformer | shape | ΔE (kJ/mol) |
| --- | --- | --- |
| 1 | C1-C2-O3-C4 169°; C2-O3-C4-C5 -166°; S12-C13-O14-C15 -77°; C13-O14-C15-C16 11°; C16-C17-O18-H34 180° | 0.0 |
| 2 | C1-C2-O3-C4 -176°; C2-O3-C4-C5 -74°; S12-C13-O14-C15 -75°; C13-O14-C15-C16 106°; C16-C17-O18-H34 -180° | 3.1 |
| 3 | C1-C2-O3-C4 80°; C2-O3-C4-C5 -145°; S12-C13-O14-C15 -79°; C13-O14-C15-C16 13°; C16-C17-O18-H34 0° | 3.6 |
| 4 | C1-C2-O3-C4 -69°; C2-O3-C4-C5 -145°; S12-C13-O14-C15 -71°; C13-O14-C15-C16 -2°; C16-C17-O18-H34 179° | 5.3 |

## CCO[C@@H]1c2conc2N[C@@]1(C)CC

| conformer | shape | ΔE (kJ/mol) |
| --- | --- | --- |
| 1 | C1-C2-O3-C4 -178°; C2-O3-C4-C5 -72°; N10-C11-C13-C14 -65° | 0.0 |
| 2 | C1-C2-O3-C4 -178°; C2-O3-C4-C5 -71°; N10-C11-C13-C14 176° | 0.5 |
| 3 | C1-C2-O3-C4 -177°; C2-O3-C4-C5 -71°; N10-C11-C13-C14 51° | 1.3 |
| 4 | C1-C2-O3-C4 168°; C2-O3-C4-C5 39°; N10-C11-C13-C14 -61° | 3.8 |
| 5 | C1-C2-O3-C4 167°; C2-O3-C4-C5 39°; N10-C11-C13-C14 -174° | 4.3 |